# Calculated proton affinities (isolated molecules, 298.15 K, ±2 kJ/mol)

## CP(C)c1ncc(F)[nH]1

ion formed	atom	proton affinity (kJ/mol)
CP(C)c1[nH]c(F)c[nH+]1	N	945
C[PH+](C)c1ncc(F)[nH]1	P	923

## CP(C)c1nccc(NO)n1

ion formed	atom	proton affinity (kJ/mol)
C[PH+](C)c1nccc(NO)n1	P	964
CP(C)c1nc(NO)cc[nH+]1	N	964
CP(C)c1nccc(NO)[nH+]1	N	935
CP(C)c1nccc([NH2+]O)n1	N	844

## CP(C)c1ncccc1Nc1cc2ccccc2nn1

ion formed	atom	proton affinity (kJ/mol)
C[PH+](C)c1ncccc1Nc1cc2ccccc2nn1	P	1014
CP(C)c1[nH+]cccc1Nc1cc2ccccc2nn1	N	977
CP(C)c1ncccc1Nc1cc2ccccc2n[nH+]1	N	968
CP(C)c1ncccc1Nc1cc2ccccc2[nH+]n1	N	968
CP(C)c1ncccc1[NH2+]c1cc2ccccc2nn1	N	907

## CP(C)c1nccnn1

ion formed	atom	proton affinity (kJ/mol)
C[PH+](C)c1nccnn1	P	924
CP(C)c1nccn[nH+]1	N	913
CP(C)c1ncc[nH+]n1	N	890
CP(C)c1nncc[nH+]1	N	869

## CP(C)c1ncco1

ion formed	atom	proton affinity (kJ/mol)
CP(C)c1[nH+]cco1	N	921
C[PH+](C)c1ncco1	P	918

## CP(C)c1nccs1

ion formed	atom	proton affinity (kJ/mol)
C[PH+](C)c1nccs1	P	935
CP(C)c1[nH+]ccs1	N	934

## CP(C)c1ncncn1

ion formed	atom	proton affinity (kJ/mol)
C[PH+](C)c1ncncn1	P	916
CP(C)c1nc[nH+]cn1	N	892
CP(C)c1ncnc[nH+]1	N	885

## CP(C)c1ncnn1C(=O)O

ion formed	atom	proton affinity (kJ/mol)
C[PH+](C)c1ncnn1C(=O)O	P	912
CP(C)c1[nH+]cnn1C(=O)O	N	898
CP(C)c1nc[nH+]n1C(=O)O	N	857
CP(C)c1ncnn1C(O)=[OH+]	O	822

## CP(C)c1ncsn1

ion formed	atom	proton affinity (kJ/mol)
C[PH+](C)c1ncsn1	P	931
CP(C)c1nsc[nH+]1	N	889
CP(C)c1ncs[nH+]1	N	874

## CP(C)c1nn[nH]c1C(=O)OCn1nnc([N+](=O)[O-])n1

ion formed	atom	proton affinity (kJ/mol)
C[PH+](C)c1nn[nH]c1C(=O)OCn1nnc([N+](=O)[O-])n1	P	935
CP(C)c1[nH+]n[nH]c1C(=O)OCn1nnc([N+](=O)[O-])n1	N	891
CP(C)c1n[nH+][nH]c1C(=O)OCn1nnc([N+](=O)[O-])n1	N	841
CP(C)c1nn[nH]c1C(=O)OCn1n[nH+]c([N+](=O)[O-])n1	N	800

## CP(C)c1nn[nH]n1

ion formed	atom	proton affinity (kJ/mol)
C[PH+](C)c1nn[nH]n1	P	913
CP(C)c1n[nH]n[nH+]1	N	875
CP(C)c1nn[nH][nH+]1	N	814
CP(C)c1n[nH][nH+]n1	N	802

## CP(C)c1nnc(C(=O)OC2CC2Br)c2ccccc12

ion formed	atom	proton affinity (kJ/mol)
CP(C)c1n[nH+]c(C(=O)OC2CC2Br)c2ccccc12	N	976
CP(C)c1[nH+]nc(C(=O)OC2CC2Br)c2ccccc12	N	973
C[PH+](C)c1nnc(C(=O)OC2CC2Br)c2ccccc12	P	945
CP(C)c1nnc(C(=[OH+])OC2CC2Br)c2ccccc12	O	893